# Computed isomers of C12H16N2O (gas phase, 298.15 K, from a machine-learned potential, ±3 kJ/mol)

isomer: enthalpy above the lowest of these (kJ/mol)
C=C(CO/C=C\c1ccncc1)N(C)C: 237.6
C=CO[C@@H](/C=C/CN)c1ccc(N)cc1: 191.4
NC[C@@H]1CC[C@@H](c2ccc(N)cc2)C1=O: 30.9
COc1ccc2nc(C(C)(C)C)[nH]c2c1: 19.5
NC[C@@H]1CCN(c2ccccc2)C(=O)C1: 16.2
CC(=O)N[C@@H]1CC[C@H](c2ccncc2)C1: 0.0